# Conformers (calculated, isolated molecules, atoms numbered as in the SMILES, hydrogens last, ±0.1 kcal/mol)

## NC(=O)/C(=N\c1nn[nH]n1)[C@@H]1CCCNCc2ccccc21

| conformer | shape | relative energy (kcal/mol) |
| --- | --- | --- |
| 1 | H23-N1-C2-O3 170°; N1-C2-C4-N5 57°; C4-N5-C6-N7 -68°; C2-C4-C11-C12 -161°; hydrogen bond N1-H···N7 2.10 Å | 0.00 |
| 2 | H23-N1-C2-O3 5°; N1-C2-C4-N5 -56°; C4-N5-C6-N7 -57°; C2-C4-C11-C12 81° | 1.91 |
| 3 | H23-N1-C2-O3 -2°; N1-C2-C4-N5 47°; C4-N5-C6-N7 73°; C2-C4-C11-C12 -173° | 1.98 |
| 4 | H23-N1-C2-O3 -14°; N1-C2-C4-N5 -120°; C4-N5-C6-N7 46°; C2-C4-C11-C12 56° | 2.15 |
| 5 | H23-N1-C2-O3 -3°; N1-C2-C4-N5 48°; C4-N5-C6-N7 70°; C2-C4-C11-C12 -171° | 2.29 |

## CO[C@@H](C)S(=O)(=O)c1c(Br)ccc(N)c1OCc1ccco1

| conformer | shape | relative energy (kcal/mol) |
| --- | --- | --- |
| 1 | C1-O2-C3-C4 149°; O2-C3-S5-O6 -177°; C3-S5-C8-C9 92°; C12-C13-N14-H32 -24°; C13-C15-O16-C17 84° | 0.00 |
| 2 | C1-O2-C3-C4 145°; O2-C3-S5-O6 -56°; C3-S5-C8-C9 -114°; C12-C13-N14-H32 -29°; C13-C15-O16-C17 -84° | 0.90 |
| 3 | C1-O2-C3-C4 134°; O2-C3-S5-O6 -62°; C3-S5-C8-C9 75°; C12-C13-N14-H32 28°; C13-C15-O16-C17 91° | 2.12 |
| 4 | C1-O2-C3-C4 153°; O2-C3-S5-O6 53°; C3-S5-C8-C9 113°; C12-C13-N14-H32 -155°; C13-C15-O16-C17 80° | 2.18 |
| 5 | C1-O2-C3-C4 148°; O2-C3-S5-O6 -176°; C3-S5-C8-C9 93°; C12-C13-N14-H32 29°; C13-C15-O16-C17 85° | 2.81 |

## OCCC[C@@H](S)Br

| conformer | shape | relative energy (kcal/mol) |
| --- | --- | --- |
| 1 | H8-O1-C2-C3 -177°; O1-C2-C3-C4 -53°; C2-C3-C4-C5 -54°; C3-C4-C5-S6 179°; C4-C5-S6-H16 -175° | 0.00 |
| 2 | H8-O1-C2-C3 179°; O1-C2-C3-C4 62°; C2-C3-C4-C5 -176°; C3-C4-C5-S6 172°; C4-C5-S6-H16 53° | 0.28 |
| 3 | H8-O1-C2-C3 177°; O1-C2-C3-C4 53°; C2-C3-C4-C5 54°; C3-C4-C5-S6 59°; C4-C5-S6-H16 -179° | 0.50 |
| 4 | H8-O1-C2-C3 -65°; O1-C2-C3-C4 -61°; C2-C3-C4-C5 -179°; C3-C4-C5-S6 171°; C4-C5-S6-H16 52° | 0.63 |
| 5 | H8-O1-C2-C3 -177°; O1-C2-C3-C4 -72°; C2-C3-C4-C5 63°; C3-C4-C5-S6 60°; C4-C5-S6-H16 -77° | 0.81 |

## CC(=O)c1c[nH]c(C(C)(C)C)n1

| conformer | shape | relative energy (kcal/mol) |
| --- | --- | --- |
| 1 | C1-C2-C4-C5 179°; N6-C7-C8-C9 -180° | 0.00 |
| 2 | C1-C2-C4-C5 0°; N6-C7-C8-C9 -53° | 3.82 |